Conformers, calculated (isolated molecules, atoms numbered as in the SMILES, hydrogens last, ±0.4 kJ/mol)

C(=C/Oc1ccccc1)/C=N/c1ccncc1

| conformer | shape | relative energy (kJ/mol) |
| --- | --- | --- |
| 1 | C1-C2-O3-C4 -156°; C2-O3-C4-C5 -148°; C2-C1-C10-N11 -180°; C10-N11-C12-C13 -47° | 0.0 |
| 2 | C1-C2-O3-C4 160°; C2-O3-C4-C5 148°; C2-C1-C10-N11 178°; C10-N11-C12-C13 -46° | 0.0 |
| 3 | C1-C2-O3-C4 157°; C2-O3-C4-C5 151°; C2-C1-C10-N11 179°; C10-N11-C12-C13 -46° | 0.0 |

C(=C\Oc1ccccc1)/C=N/c1ccncc1

| conformer | shape | relative energy (kJ/mol) |
| --- | --- | --- |
| 1 | C1-C2-O3-C4 3°; C2-O3-C4-C5 84°; C2-C1-C10-N11 178°; C10-N11-C12-C13 -48° | 0.0 |
| 2 | C1-C2-O3-C4 161°; C2-O3-C4-C5 -35°; C2-C1-C10-N11 178°; C10-N11-C12-C13 -48° | 0.1 |
| 3 | C1-C2-O3-C4 -165°; C2-O3-C4-C5 -148°; C2-C1-C10-N11 178°; C10-N11-C12-C13 -50° | 0.3 |
| 4 | C1-C2-O3-C4 165°; C2-O3-C4-C5 -34°; C2-C1-C10-N11 -1°; C10-N11-C12-C13 -45° | 7.8 |
| 5 | C1-C2-O3-C4 -164°; C2-O3-C4-C5 -146°; C2-C1-C10-N11 5°; C10-N11-C12-C13 -136° | 7.8 |

CC(C)CNC(=O)[C@H](Cl)CS(C)(=O)=O

| conformer | shape | relative energy (kJ/mol) |
| --- | --- | --- |
| 1 | C1-C2-C4-N5 59°; C2-C4-N5-C6 79°; C4-N5-C6-O7 5°; N5-C6-C8-Cl9 -92°; C6-C8-C10-S11 -65° | 0.0 |
| 2 | C1-C2-C4-N5 -60°; C2-C4-N5-C6 -79°; C4-N5-C6-O7 -6°; N5-C6-C8-Cl9 -77°; C6-C8-C10-S11 -71° | 1.7 |
| 3 | C1-C2-C4-N5 63°; C2-C4-N5-C6 -98°; C4-N5-C6-O7 -5°; N5-C6-C8-Cl9 -76°; C6-C8-C10-S11 -72° | 2.4 |
| 4 | C1-C2-C4-N5 -62°; C2-C4-N5-C6 -83°; C4-N5-C6-O7 -2°; N5-C6-C8-Cl9 -15°; C6-C8-C10-S11 -156° | 4.9 |
| 5 | C1-C2-C4-N5 173°; C2-C4-N5-C6 -170°; C4-N5-C6-O7 -2°; N5-C6-C8-Cl9 -78°; C6-C8-C10-S11 -70° | 7.4 |

O=C(OB(O)O)[C@H]1CCCN[C@H]1S[C@@]1(F)CN[C@@H](C(F)F)NC1

| conformer | shape | relative energy (kJ/mol) |
| --- | --- | --- |
| 1 | O1-C2-O3-B4 5°; C2-O3-B4-O5 -1°; O3-B4-O5-H24 -1°; O3-B4-O6-H25 -180°; O1-C2-C7-C8 174°; hydrogen bond O5-H···O1 1.87 Å; hydrogen bond N22-H···N11 2.21 Å | 0.0 |
| 2 | O1-C2-O3-B4 3°; C2-O3-B4-O5 179°; O3-B4-O5-H24 -1°; O3-B4-O6-H25 -1°; O1-C2-C7-C8 -176°; hydrogen bond O6-H···O1 1.88 Å | 2.9 |
| 3 | O1-C2-O3-B4 1°; C2-O3-B4-O5 1°; O3-B4-O5-H24 0°; O3-B4-O6-H25 0°; O1-C2-C7-C8 -143°; C2 on C7 axial; S13 on C12 equatorial; S13 on C14 equatorial; F15 on C14 axial; C19 on C18 axial; hydrogen bond O5-H···O1 1.89 Å | 5.5 |
| 4 | O1-C2-O3-B4 2°; C2-O3-B4-O5 179°; O3-B4-O5-H24 180°; O3-B4-O6-H25 0°; O1-C2-C7-C8 -154°; C2 on C7 axial; S13 on C12 equatorial; S13 on C14 equatorial; F15 on C14 axial; C19 on C18 axial; hydrogen bond O6-H···O1 1.87 Å | 7.0 |
| 5 | O1-C2-O3-B4 6°; C2-O3-B4-O5 83°; O3-B4-O5-H24 -180°; O3-B4-O6-H25 -177°; O1-C2-C7-C8 -147°; C2 on C7 axial; S13 on C12 equatorial; S13 on C14 equatorial; F15 on C14 axial; C19 on C18 axial | 46.6 |

O=C(N[C@H](CO)C(F)(F)F)c1ccccc1

| conformer | shape | relative energy (kJ/mol) |
| --- | --- | --- |
| 1 | O1-C2-N3-C4 -5°; C2-N3-C4-C5 -131°; N3-C4-C5-O6 -46°; C4-C5-O6-H21 -74°; N3-C4-C7-F8 -54° | 0.0 |
| 2 | O1-C2-N3-C4 -5°; C2-N3-C4-C5 -136°; N3-C4-C5-O6 -45°; C4-C5-O6-H21 -74°; N3-C4-C7-F8 -53° | 1.3 |
| 3 | O1-C2-N3-C4 -3°; C2-N3-C4-C5 -118°; N3-C4-C5-O6 -51°; C4-C5-O6-H21 177°; N3-C4-C7-F8 178° | 6.0 |
| 4 | O1-C2-N3-C4 -1°; C2-N3-C4-C5 -129°; N3-C4-C5-O6 -51°; C4-C5-O6-H21 179°; N3-C4-C7-F8 178° | 7.4 |
| 5 | O1-C2-N3-C4 -1°; C2-N3-C4-C5 -86°; N3-C4-C5-O6 -54°; C4-C5-O6-H21 82°; N3-C4-C7-F8 -67° | 9.8 |

CC[C@H](OC(=O)c1onnc1C)B(O)O

| conformer | shape | relative energy (kJ/mol) |
| --- | --- | --- |
| 1 | C1-C2-C3-O4 -168°; C2-C3-O4-C5 158°; C3-O4-C5-O6 6°; O4-C5-C7-O8 5°; C2-C3-B13-O14 -175°; hydrogen bond O14-H···O6 1.94 Å | 0.0 |
| 2 | C1-C2-C3-O4 -53°; C2-C3-O4-C5 -64°; C3-O4-C5-O6 -9°; O4-C5-C7-O8 -1°; C2-C3-B13-O14 -97°; hydrogen bond O15-H···O6 1.84 Å | 2.3 |
| 3 | C1-C2-C3-O4 63°; C2-C3-O4-C5 178°; C3-O4-C5-O6 -2°; O4-C5-C7-O8 175°; C2-C3-B13-O14 -88° | 8.7 |
| 4 | C1-C2-C3-O4 -159°; C2-C3-O4-C5 -85°; C3-O4-C5-O6 -1°; O4-C5-C7-O8 -178°; C2-C3-B13-O14 178° | 11.7 |
| 5 | C1-C2-C3-O4 58°; C2-C3-O4-C5 155°; C3-O4-C5-O6 6°; O4-C5-C7-O8 179°; C2-C3-B13-O14 -9°; hydrogen bond O15-H···O6 1.94 Å | 18.2 |